## Bond strengths, calculated (gas phase, 298.15 K, some bonds left out, machine-learned potential, ±0.5 kcal/mol)

### N#CC(=O)Cc1ccc([N+](=O)[O-])cc1

bond	radicals formed	bond dissociation enthalpy (kcal/mol)
C-H	N#CC(=O)Cc1c[c]c([N+](=O)[O-])cc1 + [H] (hydrogen atom)	116.0
C-H	N#CC(=O)Cc1[c]cc([N+](=O)[O-])cc1 + [H] (hydrogen atom)	114.1
C-C	[C]#N + O=[C]Cc1ccc([N+](=O)[O-])cc1	104.8
C-C	[CH2]C(=O)C#N + O=[N+]([O-])c1cc[c]cc1	95.4
C-H	N#CC(=O)[CH]c1ccc([N+](=O)[O-])cc1 + [H] (hydrogen atom)	82.7
C-C	N#C[C]=O + [CH2]c1ccc([N+](=O)[O-])cc1	72.9

### N#CCC(=O)C(F)(F)F

bond	radicals formed	bond dissociation enthalpy (kcal/mol)
C-F	N#CCC(=O)[C](F)F + [F] (fluorine atom)	116.0
C-C	[C]#N + [CH2]C(=O)C(F)(F)F	108.3
C-H	N#C[CH]C(=O)C(F)(F)F + [H] (hydrogen atom)	89.6
C-C	N#CC[C]=O + F[C](F)F	83.4
C-C	[CH2]C#N + O=[C]C(F)(F)F	75.7

### N#CCC(=O)CB(O)O

bond	radicals formed	bond dissociation enthalpy (kcal/mol)
B-O	N#CCC(=O)C[B]O + [OH] (hydroxyl radical)	150.6
O-H	N#CCC(=O)CB([O])O + [H] (hydrogen atom)	117.0
C-C	[C]#N + [CH2]C(=O)CB(O)O	111.2
C-B	[CH2]C(=O)CC#N + O[B]O	101.0
C-H	N#CCC(=O)[CH]B(O)O + [H] (hydrogen atom)	91.4
C-H	N#C[CH]C(=O)CB(O)O + [H] (hydrogen atom)	88.8
C-C	N#CC[C]=O + [CH2]B(O)O	85.8
C-C	[CH2]C#N + O=[C]CB(O)O	75.0